# Calculated geometry (gas phase, Å, at the energy minimum)

15
C6H4F3NO
C 0.1523 0.4885 0.4860
C 0.1992 1.6674 1.4179
O -2.0826 -1.1555 -1.7914
C -1.0030 0.2149 -0.2162
H -1.9047 0.7952 -0.1001
F 1.0569 1.4683 2.4215
F -0.9955 1.9267 1.9530
N 0.0908 -1.6361 -1.2910
H -1.8737 -1.9246 -2.3340
H 2.1992 -0.1082 0.8442
H 2.0480 -1.9935 -0.7731
C -0.9670 -0.8694 -1.0969
F 0.5934 2.7735 0.7754
C 1.1994 -1.3474 -0.5964
C 1.2874 -0.2998 0.3010
SMILES: Oc1cc(C(F)(F)F)ccn1

25
C11H12OS
H -2.2462 0.4016 -3.0019
H -2.6130 0.1309 3.8377
H -0.9294 -0.6306 3.7719
C -0.2873 -2.0842 -1.8017
O 4.2041 1.2366 -0.3760
H -1.2694 -1.7693 -3.6840
H 0.3564 -0.5011 1.7668
C -0.3007 0.1903 1.2388
H 3.4041 1.5793 1.4524
H 0.5805 -2.1222 0.1632
C -0.0426 -1.5719 -0.5300
C -0.5871 -0.3521 -0.1382
H 3.9058 1.1075 -1.2808
C -1.6294 -0.1552 -2.3106
C -1.5413 0.4134 2.0481
H -2.3253 0.9959 1.5782
H 0.1453 -3.0313 -2.0919
C 1.8495 1.4297 0.0191
C 3.1238 1.4203 0.4216
C -1.3817 0.3546 -1.0433
C -1.0810 -1.3769 -2.6950
S 0.5685 1.8089 1.1510
H 1.5878 1.2620 -1.0208
H -1.7876 1.3166 -0.7593
C -1.7037 -0.0529 3.2846
SMILES: C=C[C@H](S/C=C/O)c1ccccc1

25
C11H12OS
C 3.5864 -0.6199 -1.4071
C 2.8008 0.4475 -1.2058
H 2.2138 0.6210 2.2584
C -1.5251 -1.3102 0.6839
H -0.8447 -2.0043 1.1601
C -1.9123 0.7598 -0.4742
H -1.5370 1.6758 -0.9116
C -3.7584 -0.7137 0.0074
O 3.1650 -1.8380 -1.7911
H 4.6578 -0.5769 -1.2727
C -3.2687 0.4668 -0.5424
H 0.9670 -0.6594 0.6857
H 0.1892 2.3162 0.6957
S 1.0752 0.3271 -1.4988
H 1.8448 2.4188 2.4893
H -3.2555 -2.5217 1.0499
C -2.8835 -1.6020 0.6211
H -4.8140 -0.9390 -0.0439
C -1.0282 -0.1270 0.1424
C 0.4436 0.1806 0.2295
H -3.9431 1.1592 -1.0262
H 3.2309 1.3869 -0.8956
C 1.6494 1.4958 1.9632
C 0.7433 1.4320 0.9889
H 2.2033 -1.7755 -1.9061
SMILES: C=C[C@H](S/C=C\O)c1ccccc1

27
C12H9N3O3
H -1.8816 2.0346 3.9900
H -0.2495 -1.6490 -4.8042
H -0.4690 0.5032 2.5878
H -0.9905 3.4256 3.3634
C -0.5366 1.5707 2.3823
C 2.3593 -1.9373 1.4527
H 1.5631 -2.1502 -3.1843
C -0.9216 2.3666 3.6013
N -0.3880 0.3938 0.0279
O 2.9530 -1.6504 -1.0773
O -1.5677 1.7889 1.4009
C -0.2961 -1.2373 -3.8074
C 0.7084 -1.0410 -1.5978
C -1.4204 1.1589 0.2475
C -1.3735 0.0908 -2.1245
C 3.1531 -2.2328 2.3019
H -0.1679 2.2320 4.3752
C 1.8356 -1.4375 -0.7192
C -1.3468 -0.4416 -3.4286
O 1.4240 -1.6037 0.5906
N -2.4239 0.9041 -1.7853
H 0.4168 1.8914 1.9644
C 0.7315 -1.5259 -2.8889
N -2.4640 1.4310 -0.6140
C -0.3545 -0.1891 -1.1965
H 3.8658 -2.5009 3.0394
H -2.1591 -0.1950 -4.0972
SMILES: C#COC(=O)c1cccc2nnc(OCC)nc12